Computed conformers (isolated molecules, atoms numbered as in the SMILES, hydrogens last, machine-learned potential, ±0.4 kJ/mol)

N#C[C@H]1S[C@H](C#N)[C@@]2(C(=O)O)N[C@H]2[C@@H]1C(F)(F)[N+](=O)[O-]

conformer	shape	relative energy (kJ/mol)
1	C5-C8-C9-O10 14°; C8-C9-O11-H23 -178°; C13-C14-C15-F16 61°; C14-C15-N18-O19 -82°	0.00
2	C5-C8-C9-O10 14°; C8-C9-O11-H23 -178°; C13-C14-C15-F16 -64°; C14-C15-N18-O19 -73°	2.33
3	C5-C8-C9-O10 -158°; C8-C9-O11-H23 -180°; C13-C14-C15-F16 72°; C14-C15-N18-O19 -47°	3.61
4	C5-C8-C9-O10 -24°; C8-C9-O11-H23 -10°; C13-C14-C15-F16 -180°; C14-C15-N18-O19 -119°; hydrogen bond O11-H···N12 2.00 Å	5.11
5	C5-C8-C9-O10 -160°; C8-C9-O11-H23 -180°; C13-C14-C15-F16 -64°; C14-C15-N18-O19 -74°	5.38

C#CC[C@H]1CC[C@H]1Cl

conformer	shape	relative energy (kJ/mol)
1	C2-C3-C4-C5 72°	0.00
2	C2-C3-C4-C5 68°	4.03
3	C2-C3-C4-C5 -39°	5.13
4	C2-C3-C4-C5 178°	7.05
5	C2-C3-C4-C5 -29°	14.20

C#CC[C@H]1CC[C@@H]1Cl

conformer	shape	relative energy (kJ/mol)
1	C2-C3-C4-C5 -51°	0.00
2	C2-C3-C4-C5 68°	2.90
3	C2-C3-C4-C5 -173°	6.42
4	C2-C3-C4-C5 -167°	12.05

C#CCN[C@H](CC(C)=O)C(=O)O

conformer	shape	relative energy (kJ/mol)
1	C2-C3-N4-C5 65°; C3-N4-C5-C6 -88°; N4-C5-C6-C7 -62°; C5-C6-C7-C8 -162°; N4-C5-C10-O11 163°; hydrogen bond N4-H···O9 2.15 Å; hydrogen bond O12-H···N4 1.91 Å	0.00
2	C2-C3-N4-C5 178°; C3-N4-C5-C6 -78°; N4-C5-C6-C7 -68°; C5-C6-C7-C8 -146°; N4-C5-C10-O11 159°; hydrogen bond N4-H···O9 2.18 Å; hydrogen bond O12-H···N4 1.94 Å	4.79
3	C2-C3-N4-C5 -63°; C3-N4-C5-C6 -138°; N4-C5-C6-C7 69°; C5-C6-C7-C8 171°; N4-C5-C10-O11 -170°; hydrogen bond O12-H···N4 1.92 Å	7.18
4	C2-C3-N4-C5 175°; C3-N4-C5-C6 45°; N4-C5-C6-C7 62°; C5-C6-C7-C8 -177°; N4-C5-C10-O11 159°; hydrogen bond O12-H···N4 1.93 Å	7.76
5	C2-C3-N4-C5 174°; C3-N4-C5-C6 -80°; N4-C5-C6-C7 161°; C5-C6-C7-C8 134°; N4-C5-C10-O11 157°; hydrogen bond O12-H···N4 1.96 Å	11.82

NC/C=C/C=C\CC(=O)O

conformer	shape	relative energy (kJ/mol)
1	H11-N1-C2-C3 -57°; N1-C2-C3-C4 1°; C3-C4-C5-C6 -179°; C5-C6-C7-C8 78°; C6-C7-C8-O9 -102°	0.00
2	H11-N1-C2-C3 -176°; N1-C2-C3-C4 -125°; C3-C4-C5-C6 179°; C5-C6-C7-C8 -148°; C6-C7-C8-O9 -11°	1.06
3	H11-N1-C2-C3 176°; N1-C2-C3-C4 124°; C3-C4-C5-C6 -179°; C5-C6-C7-C8 -148°; C6-C7-C8-O9 -9°	1.10
4	H11-N1-C2-C3 -59°; N1-C2-C3-C4 1°; C3-C4-C5-C6 -179°; C5-C6-C7-C8 -147°; C6-C7-C8-O9 -9°	1.27
5	H11-N1-C2-C3 174°; N1-C2-C3-C4 -6°; C3-C4-C5-C6 -180°; C5-C6-C7-C8 -179°; C6-C7-C8-O9 0°	1.33

N#CCC1=CCC[C@H]1[C@@H]1CO1

conformer	shape	relative energy (kJ/mol)
1	C2-C3-C4-C5 -1°; C7-C8-C9-C10 -99°	0.00
2	C2-C3-C4-C5 121°; C7-C8-C9-C10 -107°	3.13
3	C2-C3-C4-C5 -1°; C7-C8-C9-C10 42°	11.95
4	C2-C3-C4-C5 -113°; C7-C8-C9-C10 42°	13.33